Molecules in contact (computed, isolated molecules, best geometry found, against the relaxed molecules far apart, machine-learned potential, ±0.1 kcal/mol)

{"pair": "C[C@@](N)(O)CO with thiophene (c1ccsc1)", "energy_gained_on_contact_kcal_per_mol": 3.2, "closest_contact": "O···H 2.50 Å"}
{"pair": "C#CCCCCl with hydrogen chloride (Cl)", "energy_gained_on_contact_kcal_per_mol": 4.0, "closest_contact": "Cl···H 2.38 Å"}